## Computed vibrations (isolated molecules, harmonic)

### O=C(Nc1cc(CCc2ccccc2)ccn1)c1nn[nH]n1, C15H14N6O

Frequencies (harmonic, cm-1): 10, 28, 31, 43, 54, 70, 81, 106, 125, 184, 201, 241, 272, 313, 323, 351, 360, 400, 411, 470, 500, 501, 523, 566, 626, 628, 630, 653, 678, 703, 711, 742, 760, 764, 771, 779, 812, 845, 860, 894, 911, 921, 931, 956, 987, 988, 999, 1005, 1010, 1019, 1025, 1037, 1050, 1060, 1100, 1125, 1131, 1159, 1174, 1182, 1199, 1199, 1217, 1223, 1236, 1272, 1289, 1306, 1318, 1332, 1347, 1353, 1369, 1376, 1462, 1466, 1487, 1491, 1497, 1500, 1533, 1537, 1590, 1618, 1632, 1654, 1657, 1767, 3042, 3047, 3090, 3101, 3163, 3172, 3178, 3185, 3195, 3200, 3207, 3234, 3573, 3653
Zero-point energy: 740.2 kJ/mol
Entropy at 298.15 K (vibrations below 60 cm^-1 counted as 60): 580.8 J/(mol K)
Rotational constants (GHz): 0.766, 0.112, 0.109

### O=C(Nc1cc(COc2ccccc2)[nH]n1)Nc1ncc[nH]1, C14H14N6O2

Frequencies (harmonic, cm-1): 12, 23, 33, 51, 69, 70, 93, 108, 144, 186, 208, 217, 277, 288, 319, 357, 373, 388, 419, 440, 479, 503, 515, 538, 576, 609, 620, 630, 656, 670, 686, 702, 706, 707, 736, 746, 761, 765, 772, 796, 825, 833, 864, 866, 904, 935, 980, 988, 1000, 1014, 1015, 1040, 1041, 1049, 1070, 1087, 1090, 1108, 1133, 1167, 1173, 1189, 1197, 1213, 1250, 1286, 1291, 1298, 1322, 1336, 1360, 1380, 1388, 1395, 1470, 1492, 1506, 1507, 1532, 1542, 1550, 1568, 1582, 1623, 1640, 1651, 1661, 1744, 3049, 3110, 3187, 3194, 3205, 3211, 3216, 3263, 3264, 3293, 3477, 3615, 3657, 3675
Zero-point energy: 740.6 kJ/mol
Entropy at 298.15 K (vibrations below 60 cm^-1 counted as 60): 584.9 J/(mol K)
Rotational constants (GHz): 0.555, 0.115, 0.104

### O=C(Nc1cc(Cl)c2[nH]cc(Br)c2c1)O[C@H]1C[C@H](CO)SN1, C13H13BrClN3O3S

Frequencies (harmonic, cm-1): 10, 18, 24, 50, 62, 77, 78, 105, 119, 155, 170, 172, 195, 201, 230, 238, 260, 305, 321, 354, 360, 387, 404, 424, 433, 486, 503, 512, 530, 556, 588, 606, 610, 628, 646, 654, 679, 732, 754, 766, 782, 806, 832, 842, 845, 878, 899, 905, 936, 963, 990, 1013, 1035, 1046, 1077, 1094, 1107, 1113, 1127, 1177, 1194, 1228, 1235, 1237, 1244, 1251, 1308, 1316, 1319, 1331, 1344, 1384, 1384, 1387, 1420, 1429, 1437, 1458, 1485, 1511, 1530, 1559, 1579, 1628, 1679, 1800, 2984, 3062, 3083, 3097, 3116, 3130, 3191, 3248, 3275, 3551, 3646, 3683, 3777
Zero-point energy: 678.2 kJ/mol
Entropy at 298.15 K (vibrations below 60 cm^-1 counted as 60): 638.1 J/(mol K)
Rotational constants (GHz): 0.309, 0.071, 0.060